## Calculated conformers (isolated molecules, atoms numbered as in the SMILES, hydrogens last, ±0.4 kJ/mol)

### CC[C@H]1C=C(C(N)=O)C1

conformer: shape | ΔE (kJ/mol)
- 1: C1-C2-C3-C4 -172°; C4-C5-C6-N7 -179°; C5-C6-N7-H17 -2° | 0.0
- 2: C1-C2-C3-C4 -45°; C4-C5-C6-N7 -178°; C5-C6-N7-H17 -1° | 3.6

### CC(C)N1CCC(c2ccccc2)CC1

- 1: C1-C2-N4-C5 55°; C6-C7-C8-C9 61°; C2 on N4 equatorial; C8 on C7 equatorial | 0.0
- 2: C1-C2-N4-C5 -57°; C6-C7-C8-C9 -117°; C2 on N4 equatorial; C8 on C7 equatorial | 2.4
- 3: C1-C2-N4-C5 -158°; C6-C7-C8-C9 116° | 25.5
- 4: C1-C2-N4-C5 175°; C6-C7-C8-C9 118° | 26.0

### CC[C@H]1CC(=O)N(C=O)C1

- 1: C1-C2-C3-C4 179°; C5-N7-C8-O9 177° | 0.0
- 2: C1-C2-C3-C4 63°; C5-N7-C8-O9 176° | 0.0
- 3: C1-C2-C3-C4 176°; C5-N7-C8-O9 -179° | 1.7
- 4: C1-C2-C3-C4 70°; C5-N7-C8-O9 -177° | 2.0
- 5: C1-C2-C3-C4 -59°; C5-N7-C8-O9 180° | 2.7

### C=C(C)C/C(=N/Cc1ccc([N+](=O)[O-])cc1)OC

- 1: C1-C2-C4-C5 9°; C2-C4-C5-N6 -101°; C5-N6-C7-C8 -82°; N6-C7-C8-C9 -67°; C10-C11-N12-O13 179° | 0.0
- 2: C1-C2-C4-C5 -132°; C2-C4-C5-N6 -103°; C5-N6-C7-C8 179°; N6-C7-C8-C9 -179°; C10-C11-N12-O13 0° | 0.3
- 3: C1-C2-C4-C5 4°; C2-C4-C5-N6 -101°; C5-N6-C7-C8 -78°; N6-C7-C8-C9 131°; C10-C11-N12-O13 -178° | 0.4
- 4: C1-C2-C4-C5 1°; C2-C4-C5-N6 -102°; C5-N6-C7-C8 -82°; N6-C7-C8-C9 -30°; C10-C11-N12-O13 2° | 1.2

### c1n[nH]nc1O[C@H]1CCN[C@H]2NCC[C@@H]21

- 1: N4-C5-O6-C7 -5°; C5-O6-C7-C8 154°; O6 on C7 equatorial; N12 on C11 equatorial; C14 on C15 equatorial | 0.0
- 2: N4-C5-O6-C7 -7°; C5-O6-C7-C8 154°; O6 on C7 equatorial; N12 on C11 equatorial; C14 on C15 equatorial | 7.0
- 3: N4-C5-O6-C7 -176°; C5-O6-C7-C8 77°; O6 on C7 equatorial; N12 on C11 equatorial; C14 on C15 equatorial | 7.6
- 4: N4-C5-O6-C7 6°; C5-O6-C7-C8 -69°; O6 on C7 equatorial; N12 on C11 equatorial; C14 on C15 equatorial | 8.8
- 5: N4-C5-O6-C7 2°; C5-O6-C7-C8 80°; O6 on C7 equatorial; N12 on C11 equatorial; C14 on C15 equatorial | 11.3

### c1n[nH]nc1O[C@H]1CCN[C@@H]2NCC[C@@H]21

- 1: N4-C5-O6-C7 -5°; C5-O6-C7-C8 160°; O6 on C7 axial; N12 on C11 equatorial; C14 on C15 axial | 0.0
- 2: N4-C5-O6-C7 2°; C5-O6-C7-C8 78°; O6 on C7 axial; N12 on C11 equatorial; C14 on C15 axial | 0.3
- 3: N4-C5-O6-C7 176°; C5-O6-C7-C8 162°; O6 on C7 axial; N12 on C11 equatorial; C14 on C15 axial | 6.1
- 4: N4-C5-O6-C7 2°; C5-O6-C7-C8 79° | 8.1
- 5: N4-C5-O6-C7 2°; C5-O6-C7-C8 79° | 10.5